# Conformers (computed, isolated molecules, atoms numbered as in the SMILES, hydrogens last, ±0.1 kcal/mol)

## CN(C)/C=C\CP(C)C

conformer	shape	energy above the lowest (kcal/mol)
1	C1-N2-C4-C5 -74°; C4-C5-C6-P7 -121°; C5-C6-P7-C8 175°	0.00
2	C1-N2-C4-C5 -154°; C4-C5-C6-P7 -97°; C5-C6-P7-C8 52°	0.10
3	C1-N2-C4-C5 -155°; C4-C5-C6-P7 -103°; C5-C6-P7-C8 176°	0.48

## C=CC[C@H](C)OC(=O)CNC(C)=O

conformer	shape	energy above the lowest (kcal/mol)
1	C1-C2-C3-C4 -115°; C2-C3-C4-C5 178°; C3-C4-O6-C7 -98°; C4-O6-C7-O8 -5°; O6-C7-C9-N10 178°	0.00
2	C1-C2-C3-C4 119°; C2-C3-C4-C5 -68°; C3-C4-O6-C7 -81°; C4-O6-C7-O8 -1°; O6-C7-C9-N10 180°	0.24
3	C1-C2-C3-C4 117°; C2-C3-C4-C5 -178°; C3-C4-O6-C7 -156°; C4-O6-C7-O8 0°; O6-C7-C9-N10 -179°	0.32
4	C1-C2-C3-C4 -108°; C2-C3-C4-C5 -64°; C3-C4-O6-C7 -81°; C4-O6-C7-O8 -1°; O6-C7-C9-N10 180°	0.69
5	C1-C2-C3-C4 -112°; C2-C3-C4-C5 -64°; C3-C4-O6-C7 -155°; C4-O6-C7-O8 0°; O6-C7-C9-N10 -178°	0.80

## FC(F)(F)/C=N/CS

conformer	shape	energy above the lowest (kcal/mol)
1	F1-C2-C5-N6 -121°; C5-N6-C7-S8 111°; N6-C7-S8-H12 63°	0.00
2	F1-C2-C5-N6 0°; C5-N6-C7-S8 -116°; N6-C7-S8-H12 -176°	2.12
3	F1-C2-C5-N6 0°; C5-N6-C7-S8 180°; N6-C7-S8-H12 180°	4.01

## NC(=O)c1cocc1C(N)=O

conformer	shape	energy above the lowest (kcal/mol)
1	H12-N1-C2-O3 173°; N1-C2-C4-C5 172°; C7-C8-C9-N10 24°; C8-C9-N10-H16 22°; hydrogen bond N1-H···O11 1.84 Å	0.00
2	H12-N1-C2-O3 11°; N1-C2-C4-C5 160°; C7-C8-C9-N10 160°; C8-C9-N10-H16 -169°	4.69
3	H12-N1-C2-O3 -11°; N1-C2-C4-C5 44°; C7-C8-C9-N10 45°; C8-C9-N10-H16 173°	6.87

## C=C(C)/C(CC1CCC1)=N/C

conformer	shape	energy above the lowest (kcal/mol)
1	C1-C2-C4-C5 -7°; C2-C4-C5-C6 -75°; C4-C5-C6-C7 -73°	0.00
2	C1-C2-C4-C5 -8°; C2-C4-C5-C6 -91°; C4-C5-C6-C7 -179°	0.16
3	C1-C2-C4-C5 -4°; C2-C4-C5-C6 -88°; C4-C5-C6-C7 59°	0.54
4	C1-C2-C4-C5 -6°; C2-C4-C5-C6 -96°; C4-C5-C6-C7 76°	1.27

## C=C(C)/C(CC1CCC1)=N\C

conformer	shape	energy above the lowest (kcal/mol)
1	C1-C2-C4-C5 -74°; C2-C4-C5-C6 -63°; C4-C5-C6-C7 -66°	0.00
2	C1-C2-C4-C5 93°; C2-C4-C5-C6 -74°; C4-C5-C6-C7 -169°	0.04
3	C1-C2-C4-C5 -111°; C2-C4-C5-C6 66°; C4-C5-C6-C7 64°	0.10
4	C1-C2-C4-C5 87°; C2-C4-C5-C6 171°; C4-C5-C6-C7 -70°	0.14
5	C1-C2-C4-C5 115°; C2-C4-C5-C6 -65°; C4-C5-C6-C7 -176°	0.82